## Conformers (computed, isolated molecules, atoms numbered as in the SMILES, hydrogens last, ±0.1 kcal/mol)

### CN(/C=C/F)CCC#N

{"conformer": "1", "shape": "C1-N2-C3-C4 5°; C1-N2-C6-C7 68°; N2-C6-C7-C8 180°", "relative_energy_kcal_per_mol": 0.00}
{"conformer": "2", "shape": "C1-N2-C3-C4 -3°; C1-N2-C6-C7 -73°; N2-C6-C7-C8 72°", "relative_energy_kcal_per_mol": 0.11}
{"conformer": "3", "shape": "C1-N2-C3-C4 6°; C1-N2-C6-C7 -78°; N2-C6-C7-C8 178°", "relative_energy_kcal_per_mol": 0.94}
{"conformer": "4", "shape": "C1-N2-C3-C4 -150°; C1-N2-C6-C7 69°; N2-C6-C7-C8 176°", "relative_energy_kcal_per_mol": 1.20}
{"conformer": "5", "shape": "C1-N2-C3-C4 154°; C1-N2-C6-C7 -75°; N2-C6-C7-C8 74°", "relative_energy_kcal_per_mol": 1.42}

### CN(/C=C\F)CCC#N

{"conformer": "1", "shape": "C1-N2-C3-C4 162°; C1-N2-C6-C7 -80°; N2-C6-C7-C8 70°", "relative_energy_kcal_per_mol": 0.00}
{"conformer": "2", "shape": "C1-N2-C3-C4 -156°; C1-N2-C6-C7 73°; N2-C6-C7-C8 -177°", "relative_energy_kcal_per_mol": 0.34}
{"conformer": "3", "shape": "C1-N2-C3-C4 -7°; C1-N2-C6-C7 -70°; N2-C6-C7-C8 -178°", "relative_energy_kcal_per_mol": 0.70}
{"conformer": "4", "shape": "C1-N2-C3-C4 -145°; C1-N2-C6-C7 -141°; N2-C6-C7-C8 180°", "relative_energy_kcal_per_mol": 1.18}
{"conformer": "5", "shape": "C1-N2-C3-C4 -6°; C1-N2-C6-C7 -76°; N2-C6-C7-C8 72°", "relative_energy_kcal_per_mol": 1.35}

### C[S@](=O)CC(=O)B(O)O

{"conformer": "1", "shape": "C1-S2-C4-C5 45°; S2-C4-C5-O6 -116°; C4-C5-B7-O8 161°; C5-B7-O8-H15 3°; C5-B7-O9-H16 -7°; hydrogen bond O9-H···O3 1.73 Å", "relative_energy_kcal_per_mol": 0.00}
{"conformer": "2", "shape": "C1-S2-C4-C5 177°; S2-C4-C5-O6 -112°; C4-C5-B7-O8 -175°; C5-B7-O8-H15 1°; C5-B7-O9-H16 179°", "relative_energy_kcal_per_mol": 5.14}
{"conformer": "3", "shape": "C1-S2-C4-C5 56°; S2-C4-C5-O6 85°; C4-C5-B7-O8 -5°; C5-B7-O8-H15 -178°; C5-B7-O9-H16 0°; hydrogen bond O9-H···O6 2.27 Å", "relative_energy_kcal_per_mol": 5.52}
{"conformer": "4", "shape": "C1-S2-C4-C5 -65°; S2-C4-C5-O6 125°; C4-C5-B7-O8 -167°; C5-B7-O8-H15 -2°; C5-B7-O9-H16 4°; hydrogen bond O8-H···O6 2.28 Å", "relative_energy_kcal_per_mol": 7.11}
{"conformer": "5", "shape": "C1-S2-C4-C5 -59°; S2-C4-C5-O6 -69°; C4-C5-B7-O8 -6°; C5-B7-O8-H15 -180°; C5-B7-O9-H16 -180°", "relative_energy_kcal_per_mol": 11.80}

### C=C(/C=C/OC)[N+](=O)[O-]

{"conformer": "1", "shape": "C1-C2-C3-C4 -39°; C3-C4-O5-C6 0°; C1-C2-N7-O8 -175°", "relative_energy_kcal_per_mol": 0.00}
{"conformer": "2", "shape": "C1-C2-C3-C4 -177°; C3-C4-O5-C6 0°; C1-C2-N7-O8 31°", "relative_energy_kcal_per_mol": 1.29}
{"conformer": "3", "shape": "C1-C2-C3-C4 39°; C3-C4-O5-C6 -167°; C1-C2-N7-O8 178°", "relative_energy_kcal_per_mol": 2.40}

### C=C(/C=C\OC)[N+](=O)[O-]

{"conformer": "1", "shape": "C1-C2-C3-C4 -3°; C3-C4-O5-C6 -174°; C1-C2-N7-O8 176°", "relative_energy_kcal_per_mol": 0.00}
{"conformer": "2", "shape": "C1-C2-C3-C4 147°; C3-C4-O5-C6 152°; C1-C2-N7-O8 140°", "relative_energy_kcal_per_mol": 3.07}
{"conformer": "3", "shape": "C1-C2-C3-C4 50°; C3-C4-O5-C6 22°; C1-C2-N7-O8 -7°", "relative_energy_kcal_per_mol": 4.60}

### C(#Cn1ccc2c1CCCCC2)c1cnncn1

{"conformer": "1", "shape": "differs in other angles", "relative_energy_kcal_per_mol": 0.00}
{"conformer": "2", "shape": "differs in other angles", "relative_energy_kcal_per_mol": 1.41}
{"conformer": "3", "shape": "differs in other angles", "relative_energy_kcal_per_mol": 1.55}
{"conformer": "4", "shape": "differs in other angles", "relative_energy_kcal_per_mol": 1.57}